# Bond lengths and angles (calculated, gas phase, atoms numbered as in the SMILES, hydrogens last)

## CS(=O)(=O)[C@@H]1CCN[C@@H]2NCC[C@@H]2[C@H]1C(=O)N[C@@H]1CCCSCC1

| bond | length (Å) |
| --- | --- |
| C1-S2 | 1.769 |
| S2=O3 | 1.435 |
| S2=O4 | 1.445 |
| S2-C5 | 1.791 |
| C5-C6 | 1.527 |
| C6-C7 | 1.522 |
| C7-N8 | 1.451 |
| N8-C9 | 1.450 |
| C9-N10 | 1.469 |
| N10-C11 | 1.463 |
| C11-C12 | 1.524 |
| C12-C13 | 1.534 |
| C13-C14 | 1.526 |
| C14-C15 | 1.538 |
| C15=O16 | 1.221 |
| C15-N17 | 1.353 |
| N17-C18 | 1.459 |
| C18-C19 | 1.533 |
| C19-C20 | 1.529 |
| C20-C21 | 1.521 |
| C21-S22 | 1.808 |
| S22-C23 | 1.810 |
| C23-C24 | 1.525 |
| C14-C5 | 1.563 |
| C24-C18 | 1.530 |
| C13-C9 | 1.553 |

| angle | value (degrees) |
| --- | --- |
| C1-S2-O3 | 108.4 |
| C1-S2-O4 | 106.2 |
| C1-S2-C5 | 105.9 |
| O3-S2-O4 | 118.8 |
| O3-S2-C5 | 109.4 |
| O4-S2-C5 | 107.4 |
| S2-C5-C6 | 110.3 |
| S2-C5-C14 | 106.7 |
| C6-C5-C14 | 117.3 |
| C5-C6-C7 | 111.4 |
| C6-C7-N8 | 110.4 |
| C7-N8-C9 | 116.3 |
| N8-C9-N10 | 114.2 |
| N8-C9-C13 | 113.8 |

## CS(=O)(=O)[C@@H]1CCN[C@@H]2NCC[C@@H]2[C@H]1C(=O)N[C@H]1CCCSCC1

| bond | length (Å) |
| --- | --- |
| C1-S2 | 1.765 |
| S2=O3 | 1.442 |
| S2=O4 | 1.436 |
| S2-C5 | 1.797 |
| C5-C6 | 1.531 |
| C6-C7 | 1.536 |
| C7-N8 | 1.447 |
| N8-C9 | 1.439 |
| C9-N10 | 1.451 |
| N10-C11 | 1.455 |
| C11-C12 | 1.524 |
| C12-C13 | 1.545 |
| C13-C14 | 1.529 |
| C14-C15 | 1.532 |
| C15=O16 | 1.223 |
| C15-N17 | 1.350 |
| N17-C18 | 1.460 |
| C18-C19 | 1.530 |
| C19-C20 | 1.523 |
| C20-C21 | 1.529 |
| C21-S22 | 1.808 |
| S22-C23 | 1.833 |
| C23-C24 | 1.523 |
| C14-C5 | 1.562 |
| C24-C18 | 1.535 |
| C13-C9 | 1.564 |

| angle | value (degrees) |
| --- | --- |
| C1-S2-O3 | 107.2 |
| C1-S2-O4 | 108.2 |
| C1-S2-C5 | 104.5 |
| O3-S2-O4 | 118.1 |
| O3-S2-C5 | 107.9 |
| O4-S2-C5 | 110.1 |
| S2-C5-C6 | 113.1 |
| S2-C5-C14 | 108.1 |
| C6-C5-C14 | 115.8 |
| C5-C6-C7 | 116.3 |
| C6-C7-N8 | 115.6 |
| C7-N8-C9 | 114.9 |
| N8-C9-N10 | 108.8 |
| N8-C9-C13 | 119.3 |

## C1=C(C2CC2)C[C@@H]1C1CC1

| bond | length (Å) |
| --- | --- |
| C1=C2 | 1.343 |
| C2-C3 | 1.468 |
| C3-C4 | 1.513 |
| C4-C5 | 1.501 |
| C2-C6 | 1.515 |
| C6-C7 | 1.566 |
| C7-C8 | 1.504 |
| C8-C9 | 1.501 |
| C9-C10 | 1.506 |
| C7-C1 | 1.518 |
| C10-C8 | 1.501 |
| C5-C3 | 1.501 |

| angle | value (degrees) |
| --- | --- |
| C2-C1-C7 | 94.4 |
| C1-C2-C3 | 134.8 |
| C1-C2-C6 | 94.1 |
| C3-C2-C6 | 131.1 |
| C2-C3-C4 | 118.7 |
| C2-C3-C5 | 119.4 |
| C4-C3-C5 | 59.7 |
| C3-C4-C5 | 59.7 |
| C4-C5-C3 | 60.5 |
| C2-C6-C7 | 86.0 |
| C6-C7-C8 | 115.9 |
| C6-C7-C1 | 85.6 |
| C8-C7-C1 | 118.1 |
| C7-C8-C9 | 120.2 |

## C#CC/C(O)=C/C1CCC1

| bond | length (Å) |
| --- | --- |
| C1#C2 | 1.206 |
| C2-C3 | 1.464 |
| C3-C4 | 1.507 |
| C4-O5 | 1.368 |
| C4=C6 | 1.334 |
| C6-C7 | 1.484 |
| C7-C8 | 1.550 |
| C8-C9 | 1.543 |
| C9-C10 | 1.543 |
| C10-C7 | 1.552 |

| angle | value (degrees) |
| --- | --- |
| C1-C2-C3 | 176.1 |
| C2-C3-C4 | 111.7 |
| C3-C4-O5 | 115.4 |
| C3-C4-C6 | 123.5 |
| O5-C4-C6 | 121.0 |
| C4-C6-C7 | 125.2 |
| C6-C7-C8 | 118.7 |
| C6-C7-C10 | 118.9 |
| C8-C7-C10 | 87.4 |
| C7-C8-C9 | 88.4 |
| C8-C9-C10 | 87.9 |
| C9-C10-C7 | 88.4 |

## N[C@@H]1CC[C@@H](OC(F)(F)F)C1=O

| bond | length (Å) |
| --- | --- |
| N1-C2 | 1.445 |
| C2-C3 | 1.528 |
| C3-C4 | 1.534 |
| C4-C5 | 1.523 |
| C5-O6 | 1.426 |
| O6-C7 | 1.339 |
| C7-F8 | 1.341 |
| C7-F9 | 1.318 |
| C7-F10 | 1.336 |
| C5-C11 | 1.532 |
| C11=O12 | 1.202 |
| C11-C2 | 1.517 |

| angle | value (degrees) |
| --- | --- |
| N1-C2-C3 | 116.1 |
| N1-C2-C11 | 110.8 |
| C3-C2-C11 | 103.0 |
| C2-C3-C4 | 103.3 |
| C3-C4-C5 | 102.8 |
| C4-C5-O6 | 115.2 |
| C4-C5-C11 | 104.4 |
| O6-C5-C11 | 108.8 |
| C5-O6-C7 | 115.4 |
| O6-C7-F8 | 112.4 |
| O6-C7-F9 | 108.3 |
| O6-C7-F10 | 112.6 |
| F8-C7-F9 | 108.4 |
| F8-C7-F10 | 106.4 |

## N[C@@H]1CC[C@H](OC(F)(F)F)C1=O

| bond | length (Å) |
| --- | --- |
| N1-C2 | 1.459 |
| C2-C3 | 1.533 |
| C3-C4 | 1.534 |
| C4-C5 | 1.518 |
| C5-O6 | 1.422 |
| O6-C7 | 1.340 |
| C7-F8 | 1.318 |
| C7-F9 | 1.342 |
| C7-F10 | 1.333 |
| C5-C11 | 1.528 |
| C11=O12 | 1.201 |
| C11-C2 | 1.529 |

| angle | value (degrees) |
| --- | --- |
| N1-C2-C3 | 110.9 |
| N1-C2-C11 | 105.9 |
| C3-C2-C11 | 103.8 |
| C2-C3-C4 | 104.9 |
| C3-C4-C5 | 102.2 |
| C4-C5-O6 | 112.8 |
| C4-C5-C11 | 102.8 |
| O6-C5-C11 | 111.8 |
| C5-O6-C7 | 115.6 |
| O6-C7-F8 | 108.3 |
| O6-C7-F9 | 112.0 |
| O6-C7-F10 | 113.0 |
| F8-C7-F9 | 108.2 |
| F8-C7-F10 | 108.9 |